Enthalpies of isomers (computed, gas phase, 298.15 K)

C12H14ClNO2 (±0.3 kcal/mol)

isomer                                       ΔH relative to the lowest isomer listed (kcal/mol)
O=[N+]([O-])c1ccc([C@H]2CC[C@H](Cl)CC2)cc1   0.2
O=[N+]([O-])c1ccc([C@H]2CC[C@@H](Cl)CC2)cc1  0.0

C10H19ClO (±0.2 kcal/mol)

isomer                                ΔH relative to the lowest isomer listed (kcal/mol)
CO[C@@H]1CC[C@@H](C(C)C)[C@H](Cl)C1   0.5
CO[C@@H]1CC[C@@H](C(C)C)[C@@H](Cl)C1  0.0

C5H8N2O (±0.18 kcal/mol)

isomer                   ΔH relative to the lowest isomer listed (kcal/mol)
C[C@@H]1CN[C@@H](C#N)O1  0.2
C[C@@H]1CN[C@H](C#N)O1   0.0

C10H14 (±0.2 kcal/mol)

isomer                    ΔH relative to the lowest isomer listed (kcal/mol)
C=CC[C@@H]1CC[C@@H]1C#CC  0.7
C=CC[C@@H]1CC[C@H]1C#CC   0.0

C14H20N6O2 (±0.3 kcal/mol)

isomer                                           ΔH relative to the lowest isomer listed (kcal/mol)
O=C(O[C@@H]1CCNc2ncnnc21)[C@@]12CCCC[C@H]1NCN2   3.6
O=C(O[C@@H]1CCNc2ncnnc21)[C@]12CCCC[C@@H]1NCN2   2.6
O=C(O[C@@H]1CCNc2ncnnc21)[C@@]12CCCC[C@@H]1NCN2  0.5
O=C(O[C@@H]1CCNc2ncnnc21)[C@]12CCCC[C@H]1NCN2    0.0

C6H13NO (±0.18 kcal/mol)

isomer         ΔH relative to the lowest isomer listed (kcal/mol)
CC(C)C/C=N\CO  2.4
CC(C)C/C=N/CO  0.0

C5H4ClNO (±0.4 kcal/mol)

isomer          ΔH relative to the lowest isomer listed (kcal/mol)
C=Cc1coc(Cl)n1  29.3
Oc1ccc(Cl)nc1   7.3
Oc1ccnc(Cl)c1   4.3
Oc1ncccc1Cl     1.0
Oc1ccc(Cl)cn1   0.0

C8H14N2O4 (±0.6 kcal/mol)

isomer                                 ΔH relative to the lowest isomer listed (kcal/mol)
CN(N)C1C[C@@H](C(=O)O)[C@H](C(=O)O)C1  25.8
CC(=O)CCNC(=O)[C@@H](N)CC(=O)O         0.0